## Computed tautomeric equilibria (gas phase, 298.15 K, from a machine-learned potential, ±0.5 kcal/mol)

tautomer A	tautomer B	ΔH (A to B) (kcal/mol)	ΔG (A to B) (kcal/mol)
COCC=CC(O)C=N	COCC=CC(=O)CN	-10.0	-11.0
COCC=CC(O)=CN	COCC=CC(=O)CN	-5.5	-6.2
N=C(C=O)C(O)OCc1ccccc1	NC(C=O)C(=O)OCc1ccccc1	-21.1	-21.4
NC(=CO)C(=O)OCc1ccccc1	NC(C=O)C(=O)OCc1ccccc1	1.3	1.2
N=C(CO)C(=O)OCc1ccccc1	NC(C=O)C(=O)OCc1ccccc1	-3.3	-3.6
OC=CC=Cc1cccc(F)c1	O=CCC=Cc1cccc(F)c1	-2.7	-3.1
CN(C)C1=C(O)N=C(O)C1P(C)C	CN(C)C1C(=O)NC(=O)C1P(C)C	-32.6	-32.1
CN(C)C1=C(O)NC(=O)C1P(C)C	CN(C)C1C(=O)NC(=O)C1P(C)C	-20.5	-19.6
CN(C)C1C(O)=NC(O)=C1P(C)C	CN(C)C1C(=O)NC(=O)C1P(C)C	-30.0	-29.8
CN(C)C1C(O)=NC(=O)C1P(C)C	CN(C)C1C(=O)NC(=O)C1P(C)C	-16.3	-16.3
N=C(O)c1nc(N)cs1	NC(=O)c1nc(N)cs1	-12.4	-13.0
OC(=NC(O)Br)c1ccccc1	O=C(NC(O)Br)c1ccccc1	-12.9	-12.7
CS(=O)C=C(O)F	CS(=O)CC(=O)F	-11.7	-12.6
COC(C)(C)CC(=N)O	COC(C)(C)CC(N)=O	-11.5	-11.8
COC(C)(C)C=C(N)O	COC(C)(C)CC(N)=O	-20.0	-20.7